**Calculated effects of one substituent (isolated molecules, 298.15 K, ±0.5 kcal/mol)**

**Bond dissociation enthalpy**

substituent	molecule	product	bond dissociation enthalpy (kcal/mol)
methylthio	CSCOC(=O)C(C)O	CSCOC(=O)C(C)[O] + [H]	110.2
cyano	CC(O)C(=O)OCC#N	CC([O])C(=O)OCC#N + [H]	109.6
cyclopropyl	CC(O)C(=O)OCC1CC1	CC([O])C(=O)OCC1CC1 + [H]	110.2
trifluoromethyl	CC(O)C(=O)OCC(F)(F)F	CC([O])C(=O)OCC(F)(F)F + [H]	109.8
carboxy	CC(O)C(=O)OCC(=O)O	CC([O])C(=O)OCC(=O)O + [H]	109.9
dimethylamino	CC(O)C(=O)OCN(C)C	CC([O])C(=O)OCN(C)C + [H]	110.8
chloro	CC(O)C(=O)OCCl	CC([O])C(=O)OCCl + [H]	110.1
benzyl	CC(O)C(=O)OCCc1ccccc1	CC([O])C(=O)OCCc1ccccc1 + [H]	110.2
methoxy	COCOC(=O)C(C)O	COCOC(=O)C(C)[O] + [H]	110.3
methylsulfonyl	CC(O)C(=O)OCS(C)(=O)=O	CC([O])C(=O)OCS(C)(=O)=O + [H]	109.2
aminomethyl	CC(O)C(=O)OCCN	CC([O])C(=O)OCCN + [H]	110.3
acetamido	CC(=O)NCOC(=O)C(C)O	CC(=O)NCOC(=O)C(C)[O] + [H]	110.3

substituent	molecule	product	bond dissociation enthalpy (kcal/mol)
methylsulfonyl	CS(=O)(=O)CNC(=O)C(N)N	[CH2]S(C)(=O)=O + [NH]C(=O)C(N)N	103.1
fluoro	NC(N)C(=O)NCF	[NH]C(=O)C(N)N + [CH2]F	104.3
cyclopropyl	NC(N)C(=O)NCC1CC1	[NH]C(=O)C(N)N + [CH2]C1CC1	97.1
ethyl	CCCNC(=O)C(N)N	[CH2]CC + [NH]C(=O)C(N)N	99.8
methylthio	CSCNC(=O)C(N)N	[CH2]SC + [NH]C(=O)C(N)N	92.6
carbamoyl	NC(=O)CNC(=O)C(N)N	[CH2]C(N)=O + [NH]C(=O)C(N)N	96.5
nitro	NC(N)C(=O)NC[N+](=O)[O-]	[NH]C(=O)C(N)N + [CH2][N+](=O)[O-]	100.4
tert-butyl	CC(C)(C)CNC(=O)C(N)N	[CH2]C(C)(C)C + [NH]C(=O)C(N)N	101.1
amino	NCNC(=O)C(N)N	[CH2]N + [NH]C(=O)C(N)N	95.9
methoxycarbonyl	COC(=O)CNC(=O)C(N)N	[CH2]C(=O)OC + [NH]C(=O)C(N)N	95.3
acetoxy	CC(=O)OCNC(=O)C(N)N	[CH2]OC(C)=O + [NH]C(=O)C(N)N	102.1
fluoromethyl	NC(N)C(=O)NCCF	[NH]C(=O)C(N)N + [CH2]CF	100.8

**Deprotonation enthalpy**

substituent	molecule	product	deprotonation enthalpy (kcal/mol)
nitro	CC(=O)Nc1cc([N+](=O)[O-])[nH]n1	CC(=O)Nc1cc([N+](=O)[O-])[n-]n1	326.5
methoxycarbonyl	COC(=O)c1cc(NC(C)=O)n[nH]1	COC(=O)c1cc(NC(C)=O)n[n-]1	338.6
amino	CC(=O)Nc1cc(N)[nH]n1	CC(=O)Nc1cc(N)[n-]n1	344.7
chloro	CC(=O)Nc1cc(Cl)[nH]n1	CC(=O)Nc1cc(Cl)[n-]n1	336.5
dimethylamino	CC(=O)Nc1cc(N(C)C)[nH]n1	CC(=O)Nc1cc(N(C)C)[n-]n1	344.4
trifluoromethyl	CC(=O)Nc1cc(C(F)(F)F)[nH]n1	CC(=O)Nc1cc(C(F)(F)F)[n-]n1	332.8
methylthio	CSc1cc(NC(C)=O)n[nH]1	CSc1cc(NC(C)=O)n[n-]1	340.2
carbamoyl	CC(=O)Nc1cc(C(N)=O)[nH]n1	CC(=O)Nc1cc(C(N)=O)[n-]n1	334.2
ethynyl	C#Cc1cc(NC(C)=O)n[nH]1	C#Cc1cc(NC(C)=O)n[n-]1	339.3
hydroxymethyl	CC(=O)Nc1cc(CO)[nH]n1	CC(=O)Nc1cc(CO)[n-]n1	338.8
hydroxy	CC(=O)Nc1cc(O)[nH]n1	CC(=O)Nc1cc(O)[n-]n1	341.3
H	CC(=O)Nc1cc[nH]n1	CC(=O)Nc1cc[n-]n1	346.3